Binding of pairs of molecules, computed (isolated molecules, best geometry found, against the relaxed molecules far apart, ±0.4 kJ/mol)

pair,binding energy (kJ/mol)
O=C(F)C1CC1 with O=c1cccc[nH]1,35.4